One bond to hydrogen stretched or pressed, calculated positions (Å) and forces (eV/Å, ±0.009). Atoms in the order of the SMILES, hydrogens last

| molecule | bond | relaxed length (Å) | length (Å) | force on H, away from its neighbour (eV/Å) | energy above the relaxed shape (eV) |
| --- | --- | --- | --- | --- | --- |
| CC[SiH2]OCN(C)C | C2–H13 | 1.092 | 1.419 | -4.353 | 0.968 |
| C#CC[SiH2]OCC=O | C3–H10 | 1.092 | 1.201 | -2.605 | 0.158 |

CC[SiH2]OCN(C)C

atom x y z Fx Fy Fz
C1 0.687 0.589 -2.941 0.354 -0.049 0.110
C2 0.888 -0.876 -2.543 3.213 -0.373 1.297
Si3 -0.327 -1.458 -1.267 0.288 -0.037 0.193
O4 -0.148 -0.492 0.045 -0.033 -0.012 -0.021
C5 -0.948 -0.618 1.227 -0.021 -0.020 0.006
N6 -0.601 0.343 2.215 0.000 -0.018 0.000
C7 -0.851 1.707 1.781 -0.005 0.043 0.022
C8 0.760 0.182 2.699 -0.002 -0.019 0.001
H9 1.414 0.901 -3.689 -0.022 0.009 -0.002
H10 -0.307 0.751 -3.357 -0.049 -0.085 -0.002
H11 0.792 1.244 -2.077 -0.010 -0.002 -0.003
H12 0.799 -1.525 -3.418 0.297 -0.045 0.041
H13 2.198 -1.074 -2.035 -4.026 0.562 -1.557
H14 -1.717 -1.355 -1.777 0.016 0.028 -0.038
H15 -0.089 -2.873 -0.897 -0.022 0.007 -0.014
H16 -0.805 -1.617 1.646 0.005 0.016 -0.011
H17 -1.999 -0.481 0.959 0.009 0.001 0.003
H18 -1.880 1.795 1.434 0.002 -0.004 0.004
H19 -0.715 2.381 2.626 -0.002 -0.023 -0.027
H20 -0.182 2.021 0.972 0.005 0.000 -0.004
H21 0.913 0.833 3.558 0.000 0.004 -0.002
H22 0.911 -0.849 3.018 -0.001 0.019 -0.003
H23 1.508 0.425 1.936 0.002 -0.004 0.004

C#CC[SiH2]OCC=O

atom x y z Fx Fy Fz
C1 -1.397 3.067 1.829 -0.014 0.059 0.066
C2 -1.240 2.295 0.916 0.020 -0.060 -0.184
C3 -0.957 1.332 -0.138 0.140 1.121 -2.037
Si4 0.686 0.518 0.235 0.026 0.042 -0.073
O5 1.200 -0.450 -0.998 0.003 -0.032 -0.001
C6 1.250 -1.841 -0.984 0.003 0.017 0.025
C7 -0.072 -2.496 -0.686 -0.019 0.023 -0.001
O8 -1.059 -1.885 -0.358 0.017 -0.005 -0.001
H9 -1.566 3.757 2.618 0.002 -0.006 0.002
H10 -0.894 1.882 -1.204 -0.142 -1.200 2.308
H11 -1.734 0.571 -0.196 -0.016 0.044 -0.092
H12 1.697 1.580 0.367 -0.002 0.000 0.008
H13 0.612 -0.268 1.482 -0.011 0.002 -0.002
H14 1.969 -2.223 -0.246 -0.012 0.008 -0.016
H15 1.588 -2.195 -1.961 0.004 0.003 -0.001
H16 -0.080 -3.596 -0.775 -0.001 -0.012 0.002